## Reaction thermochemistry, computed (isolated molecules, 298.15 K, ±2 kJ/mol)

reaction: type, reaction enthalpy (kJ/mol)
CC(=NO)B(O)O + C → CC + ON=CB(O)O: exchange of groups with methane, 32.0
CC(=NO)B(O)O + [H][H] → CC(NO)B(O)O: hydrogenation of the C=N bond, -35.3